**Enthalpies of isomers, computed (gas phase, 298.15 K)**

C11H18N4OS2 (±1.2 kJ/mol)

| isomer | ΔH relative to the lowest isomer listed (kJ/mol) |
| --- | --- |
| CS[C@H]1CC[C@@H]2CSCO[C@@]21N(C)c1cnn[nH]1 | 0 |
| CS[C@H]1CC[C@H]2CSCO[C@]21N(C)c1cnn[nH]1 | 4 |
| CS[C@H]1CC[C@@H]2CSCO[C@]21N(C)c1cnn[nH]1 | 24 |
| CS[C@H]1CC[C@H]2CSCO[C@@]21N(C)c1cnn[nH]1 | 34 |

C9H10O3 (±0.9 kJ/mol)

| isomer | ΔH relative to the lowest isomer listed (kJ/mol) |
| --- | --- |
| C=C/C=C(\C(=C)C)C(=O)C(=O)O | 0 |
| C=C/C=C(/C(=C)C)C(=O)C(=O)O | 10 |

C9H17NO4 (±3 kJ/mol)

| isomer | ΔH relative to the lowest isomer listed (kJ/mol) |
| --- | --- |
| CCO[C@H](OC1CCNCC1)C(=O)O | 0 |
| CCO[C@H](OC1CCCCC1)[N+](=O)[O-] | 254 |

C12H13N5O4S2 (±1.4 kJ/mol)

| isomer | ΔH relative to the lowest isomer listed (kJ/mol) |
| --- | --- |
| CS(=O)(=O)c1nccc(S[C@H]2COC[C@H]2C(=O)c2cnn[nH]2)n1 | 0 |
| CS(=O)(=O)c1nccc(S[C@H]2COC[C@@H]2C(=O)c2cnn[nH]2)n1 | 17 |